# Bond dissociation enthalpy by substituent (calculated, isolated molecules, 298.15 K, machine-learned potential, ±2 kJ/mol)

substituent: molecule; product; bond dissociation enthalpy (kJ/mol)
4-chlorophenyl: C#CCOC(=N)Cc1ccc(Cl)cc1; C#CC[O] + N=[C]Cc1ccc(Cl)cc1; 405
cyanomethyl: C#CCOC(=N)CCC#N; C#CC[O] + N#CCC[C]=N; 407
H: C#CCOC(C)=N; C#CC[O] + C[C]=N; 412
vinyl: C#CCOC(=N)CC=C; C#CC[O] + C=CC[C]=N; 417
methylthio: C#CCOC(=N)CSC; C#CC[O] + CSC[C]=N; 418
methoxycarbonyl: C#CCOC(=N)CC(=O)OC; C#CC[O] + COC(=O)C[C]=N; 420
2-furyl: C#CCOC(=N)Cc1ccco1; C#CC[O] + N=[C]Cc1ccco1; 420

aminomethyl: NCCNC(=O)CF; NCC[N]C(=O)CF + [H]; 464
tert-butyl: CC(C)(C)CNC(=O)CF; CC(C)(C)C[N]C(=O)CF + [H]; 464
isopropyl: CC(C)CNC(=O)CF; CC(C)C[N]C(=O)CF + [H]; 465
ethyl: CCCNC(=O)CF; CCC[N]C(=O)CF + [H]; 465
dimethylamino: CN(C)CNC(=O)CF; CN(C)C[N]C(=O)CF + [H]; 466
phenyl: O=C(CF)NCc1ccccc1; O=C(CF)[N]Cc1ccccc1 + [H]; 466
hydroxymethyl: O=C(CF)NCCO; O=C(CF)[N]CCO + [H]; 467
mercapto: O=C(CF)NCS; O=C(CF)[N]CS + [H]; 467
cyclopropyl: O=C(CF)NCC1CC1; O=C(CF)[N]CC1CC1 + [H]; 467
vinyl: C=CCNC(=O)CF; C=CC[N]C(=O)CF + [H]; 469
amino: NCNC(=O)CF; NC[N]C(=O)CF + [H]; 469
hydroxy: O=C(CF)NCO; O=C(CF)[N]CO + [H]; 470
methoxycarbonyl: COC(=O)CNC(=O)CF; COC(=O)C[N]C(=O)CF + [H]; 471
ethynyl: C#CCNC(=O)CF; C#CC[N]C(=O)CF + [H]; 471
methoxy: COCNC(=O)CF; COC[N]C(=O)CF + [H]; 472
carboxy: O=C(O)CNC(=O)CF; O=C(O)C[N]C(=O)CF + [H]; 472
trifluoromethyl: O=C(CF)NCC(F)(F)F; O=C(CF)[N]CC(F)(F)F + [H]; 474
acetyl: CC(=O)CNC(=O)CF; CC(=O)C[N]C(=O)CF + [H]; 475
chloro: O=C(CF)NCCl; O=C(CF)[N]CCl + [H]; 476
acetamido: CC(=O)NCNC(=O)CF; CC(=O)NC[N]C(=O)CF + [H]; 478

methoxycarbonyl: COC(=O)CNC(=O)Cc1ccccc1; COC(=O)CNC(=O)[CH]c1ccccc1 + [H]; 359
aminomethyl: NCCNC(=O)Cc1ccccc1; NCCNC(=O)[CH]c1ccccc1 + [H]; 359
hydroxymethyl: O=C(Cc1ccccc1)NCCO; O=C([CH]c1ccccc1)NCCO + [H]; 362
vinyl: C=CCNC(=O)Cc1ccccc1; C=CCNC(=O)[CH]c1ccccc1 + [H]; 362
tert-butyl: CC(C)(C)CNC(=O)Cc1ccccc1; CC(C)(C)CNC(=O)[CH]c1ccccc1 + [H]; 363
methyl: CCNC(=O)Cc1ccccc1; CCNC(=O)[CH]c1ccccc1 + [H]; 364
benzyl: O=C(Cc1ccccc1)NCCc1ccccc1; O=C([CH]c1ccccc1)NCCc1ccccc1 + [H]; 365
bromo: O=C(Cc1ccccc1)NCBr; O=C([CH]c1ccccc1)NCBr + [H]; 369
chloro: O=C(Cc1ccccc1)NCCl; O=C([CH]c1ccccc1)NCCl + [H]; 369
acetamido: CC(=O)NCNC(=O)Cc1ccccc1; CC(=O)NCNC(=O)[CH]c1ccccc1 + [H]; 370
nitro: O=C(Cc1ccccc1)NC[N+](=O)[O-]; O=C([CH]c1ccccc1)NC[N+](=O)[O-] + [H]; 371
mercapto: O=C(Cc1ccccc1)NCS; O=C([CH]c1ccccc1)NCS + [H]; 371
phenyl: O=C(Cc1ccccc1)NCc1ccccc1; O=C([CH]c1ccccc1)NCc1ccccc1 + [H]; 372
ethynyl: C#CCNC(=O)Cc1ccccc1; C#CCNC(=O)[CH]c1ccccc1 + [H]; 372
trifluoromethyl: O=C(Cc1ccccc1)NCC(F)(F)F; O=C([CH]c1ccccc1)NCC(F)(F)F + [H]; 372
dimethylamino: CN(C)CNC(=O)Cc1ccccc1; CN(C)CNC(=O)[CH]c1ccccc1 + [H]; 373
H: CNC(=O)Cc1ccccc1; CNC(=O)[CH]c1ccccc1 + [H]; 373
cyano: N#CCNC(=O)Cc1ccccc1; N#CCNC(=O)[CH]c1ccccc1 + [H]; 373
cyclopropyl: O=C(Cc1ccccc1)NCC1CC1; O=C([CH]c1ccccc1)NCC1CC1 + [H]; 373
isopropyl: CC(C)CNC(=O)Cc1ccccc1; CC(C)CNC(=O)[CH]c1ccccc1 + [H]; 374